Computed reaction enthalpies from bond strengths (gas phase, 298.15 K, bond dissociation enthalpies in kcal/mol, ±0.6 kcal/mol)

FC(F)(F)c1ccc2nc(S)[nH]c2c1 + OO → OC(F)(F)F + Oc1ccc2nc(S)[nH]c2c1; broken C-C in FC(F)(F)c1ccc2nc(S)[nH]c2c1 111.5, O-O in OO 50.1; formed C-O in OC(F)(F)F 114.6, C-O in Oc1ccc2nc(S)[nH]c2c1 111.0; ΔH 161.6 - 225.6 = -64.0 kcal/mol

FC(F)(F)c1nc2ccc(Cl)cc2[nH]1 + N → Nc1nc2ccc(Cl)cc2[nH]1 + FC(F)F; broken C-C in FC(F)(F)c1nc2ccc(Cl)cc2[nH]1 110.2, N-H in N 107.2; formed C-N in Nc1nc2ccc(Cl)cc2[nH]1 112.0, C-H in FC(F)F 106.6; ΔH 217.4 - 218.6 = -1.2 kcal/mol

Fc1ccc2nc(Br)[nH]c2c1 + C → CBr + Fc1ccc2nc[nH]c2c1; broken Br-C in Fc1ccc2nc(Br)[nH]c2c1 83.4, C-H in C 104.7; formed Br-C in CBr 70.2, C-H in Fc1ccc2nc[nH]c2c1 116.0; ΔH 188.1 - 186.2 = 1.9 kcal/mol

Fc1ccc2nc(C(F)(F)F)[nH]c2c1 + Cl → Fc1ccc2nc(Cl)[nH]c2c1 + FC(F)F; broken C-C in Fc1ccc2nc(C(F)(F)F)[nH]c2c1 110.4, Cl-H in Cl 103.0; formed C-Cl in Fc1ccc2nc(Cl)[nH]c2c1 98.6, C-H in FC(F)F 106.6; ΔH 213.4 - 205.2 = 8.2 kcal/mol